**Computed reaction energies (isolated molecules, 298.15 K, ±0.6 kcal/mol)**

reaction: type; heat of reaction (kcal/mol)
- CC#CCC(=O)C(C)=O + [H][H] -> CC#CCC(O)C(C)=O: hydrogenation of the C=O bond; -21.1
- CCCC=CC(=O)CO + [H][H] -> CCCC=CC(O)CO: hydrogenation of the C=O bond; -11.9
- CSC1CC(S)OC1=O + ClCl -> CSC1(Cl)CC(S)OC1=O + Cl: chlorination of a saturated carbon; -27.1
- [N-]=[N+]=NC=CCCO + C=CC=C -> [N-]=[N+]=NC1CC=CCC1CCO: Diels-Alder reaction with 1,3-butadiene; -37.6
- CPCCl + O -> CPCO + Cl: exchange of chlorine for hydroxyl; 7.3
- COC(N)(O)CP(C)C -> COC(N)=CP(C)C + O: loss of water; 11.3
- CN=NCOC(F)(F)F + ClCl -> FC(F)(F)OCN=NCCl + Cl: chlorination of a saturated carbon; -25.5
- NC(=O)c1cc(O)on1 + C -> Cc1cc(O)on1 + NC=O: exchange of groups with methane; 6.5